## Computed enthalpies of homolysis (gas phase, 298.15 K, some bonds left out, from a machine-learned potential, ±0.02 eV)

### COC1NCCCC1F

bond,radicals formed,enthalpy of homolysis (eV)
C-O,[CH3] (methyl radical) + [O]C1NCCCC1F,3.666
C-O,C[O] (methoxy radical) + FC1[CH]NCCC1,3.528
C-F,COC1[CH]CCCN1 + [F] (fluorine atom),5.015
C-H,[CH2]OC1NCCCC1F + [H] (hydrogen atom),4.168
C-H,CO[C]1NCCCC1F + [H] (hydrogen atom),4.013
N-H,COC1[N]CCCC1F + [H] (hydrogen atom),4.191
C-H,COC1N[CH]CCC1F + [H] (hydrogen atom),4.065
C-H,COC1NC[CH]CC1F + [H] (hydrogen atom),4.347
C-H,COC1NCC[CH]C1F + [H] (hydrogen atom),4.354
C-H,COC1NCCC[C]1F + [H] (hydrogen atom),4.309

### C=Cc1cc(F)cc([N+](=O)[O-])c1

bond,radicals formed,enthalpy of homolysis (eV)
C-C,[CH]=C (vinyl radical) + O=[N+]([O-])c1c[c]cc(F)c1,5.074
C-F,C=Cc1c[c]cc([N+](=O)[O-])c1 + [F] (fluorine atom),5.463
C-H,[CH]=Cc1cc(F)cc([N+](=O)[O-])c1 + [H] (hydrogen atom),4.817
C-H,C=[C]c1cc(F)cc([N+](=O)[O-])c1 + [H] (hydrogen atom),4.504
C-H,C=Cc1[c]c(F)cc([N+](=O)[O-])c1 + [H] (hydrogen atom),5.002
C-H,C=Cc1cc(F)[c]c([N+](=O)[O-])c1 + [H] (hydrogen atom),5.144
C-H,C=Cc1[c]c([N+](=O)[O-])cc(F)c1 + [H] (hydrogen atom),5.022
C-N,C=Cc1c[c]cc(F)c1 + O=[N+][O-],3.144

### CCc1cc(Br)ccn1

bond,radicals formed,enthalpy of homolysis (eV)
C-C,[CH3] (methyl radical) + [CH2]c1cc(Br)ccn1,3.438
C-C,[CH2]C (ethyl radical) + Brc1c[c]ncc1,4.312
C-Br,CCc1c[c]ccn1 + [Br] (bromine atom),3.523
C-H,[CH2]Cc1cc(Br)ccn1 + [H] (hydrogen atom),4.434
C-H,C[CH]c1cc(Br)ccn1 + [H] (hydrogen atom),3.802
C-H,CCc1[c]c(Br)ccn1 + [H] (hydrogen atom),4.944
C-H,CCc1cc(Br)[c]cn1 + [H] (hydrogen atom),4.983
C-H,CCc1cc(Br)c[c]n1 + [H] (hydrogen atom),4.642

### N#Cc1ccc(C2C(=O)NC(=O)C2C2CC2)cc1

bond,radicals formed,enthalpy of homolysis (eV)
C-C,[C]#N + O=C1NC(=O)C(C2CC2)C1c1cc[c]cc1,5.794
C-C,N#Cc1cc[c]cc1 + O=C1[CH]C(C2CC2)C(=O)N1,4.218
C-C,N#Cc1ccc(C2[CH]C(=O)NC2=O)cc1 + [CH]1CC1,4.082
C-H,N#Cc1[c]cc(C2C(=O)NC(=O)C2C2CC2)cc1 + [H] (hydrogen atom),4.972
C-H,N#Cc1c[c]c(C2C(=O)NC(=O)C2C2CC2)cc1 + [H] (hydrogen atom),4.891
C-H,N#Cc1ccc([C]2C(=O)NC(=O)C2C2CC2)cc1 + [H] (hydrogen atom),3.565
C-H,N#Cc1ccc(C2[C](C3CC3)C(=O)NC2=O)cc1 + [H] (hydrogen atom),3.765
C-H,N#Cc1ccc(C2C(=O)NC(=O)C2[C]2CC2)cc1 + [H] (hydrogen atom),4.614
C-H,N#Cc1ccc(C2C(=O)NC(=O)C2C2[CH]C2)cc1 + [H] (hydrogen atom),4.736

### CC(C)C1CC(C#N)CCC1=O

bond,radicals formed,enthalpy of homolysis (eV)
C-C,[CH3] (methyl radical) + C[CH]C1CC(C#N)CCC1=O,3.804
C-C,C[CH]C (isopropyl radical) + N#CC1C[CH]C(=O)CC1,3.442
C-C,CC(C)C1C[CH]CCC1=O + [C]#N,5.190
C-H,[CH2]C(C)C1CC(C#N)CCC1=O + [H] (hydrogen atom),4.407
C-H,C[C](C)C1CC(C#N)CCC1=O + [H] (hydrogen atom),4.222
C-H,CC(C)[C]1CC(C#N)CCC1=O + [H] (hydrogen atom),3.851
C-H,CC(C)C1[CH]C(C#N)CCC1=O + [H] (hydrogen atom),4.322
C-H,CC(C)C1C[C](C#N)CCC1=O + [H] (hydrogen atom),3.953
C-H,CC(C)C1CC(C#N)[CH]CC1=O + [H] (hydrogen atom),4.351
C-H,CC(C)C1CC(C#N)C[CH]C1=O + [H] (hydrogen atom),4.003

### CC(=O)C=CC(N)=O

bond,radicals formed,enthalpy of homolysis (eV)
C-C,[CH3] (methyl radical) + NC(=O)C=C[C]=O,3.707
C-C,C[C]=O (acetyl radical) + [CH]=CC(N)=O,4.120
C-C,[CH]=CC(C)=O + N[C]=O,4.250
C-N,CC(=O)C=C[C]=O + [NH2] (amino radical),4.322
C-H,[CH2]C(=O)C=CC(N)=O + [H] (hydrogen atom),4.245
C-H,CC(=O)[C]=CC(N)=O + [H] (hydrogen atom),4.649
C-H,CC(=O)C=[C]C(N)=O + [H] (hydrogen atom),4.778
N-H,CC(=O)C=CC([NH])=O + [H] (hydrogen atom),4.877

### C#CCc1cc(-c2ccc(Cl)cc2)[nH]n1

bond,radicals formed,enthalpy of homolysis (eV)
C-C,[C]#C + [CH2]c1cc(-c2ccc(Cl)cc2)[nH]n1,4.960
C-C,C#C[CH2] + Clc1ccc(-c2c[c]n[nH]2)cc1,4.216
C-C,C#CCc1c[c][nH]n1 + Clc1cc[c]cc1,5.468
C-Cl,C#CCc1cc(-c2cc[c]cc2)[nH]n1 + [Cl] (chlorine atom),4.207
C-H,[C]#CCc1cc(-c2ccc(Cl)cc2)[nH]n1 + [H] (hydrogen atom),5.784
C-H,C#C[CH]c1cc(-c2ccc(Cl)cc2)[nH]n1 + [H] (hydrogen atom),3.513
C-H,C#CCc1[c]c(-c2ccc(Cl)cc2)[nH]n1 + [H] (hydrogen atom),5.244
C-H,C#CCc1cc(-c2[c]cc(Cl)cc2)[nH]n1 + [H] (hydrogen atom),4.862
C-H,C#CCc1cc(-c2c[c]c(Cl)cc2)[nH]n1 + [H] (hydrogen atom),4.969
N-H,C#CCC1=N[N]C(c2ccc(Cl)cc2)=C1 + [H] (hydrogen atom),4.256

### CC#CCS

bond,radicals formed,enthalpy of homolysis (eV)
C-C,[CH3] (methyl radical) + [C]#CCS,5.458
C-C,[C]#CC + [CH2]S,5.041
C-S,[CH2]C#CC + [SH] (sulfanyl radical),2.665
C-H,[CH2]C#CCS + [H] (hydrogen atom),3.936
C-H,CC#C[CH]S + [H] (hydrogen atom),3.620
S-H,CC#CC[S] + [H] (hydrogen atom),3.793